Computed vibrations of CC(=O)O[C@@H]1CCC[C@H](F)C1, C8H13FO2 (isolated molecules, harmonic)

Vibrational wavenumbers, cm⁻¹: 47, 66, 85, 99, 161, 211, 278, 296, 306, 395, 409, 465, 473, 513, 552, 613, 664, 811, 867, 885, 917, 934, 956, 981, 1007, 1055, 1060, 1073, 1082, 1108, 1128, 1176, 1197, 1234, 1281, 1284, 1289, 1304, 1343, 1347, 1381, 1399, 1402, 1406, 1414, 1423, 1481, 1488, 1492, 1498, 1501, 1517, 1798, 3030, 3037, 3042, 3044, 3051, 3067, 3068, 3095, 3100, 3105, 3121, 3142, 3182
Zero-point energy: 5.594 eV
Entropy at 298.15 K (vibrations below 60 cm^-1 counted as 60): 434.6 J/(mol K)
Rotational constants (GHz): 2.021, 0.621, 0.521